Enthalpies of isomers (computed, isolated molecules, 298.15 K, ±1 kJ/mol):

C10H16BN3O5

isomer: ΔH relative to the lowest isomer listed (kJ/mol)
N[C@@H](B(O)O)[C@H]1CCCc2c[nH]cc2O[C@H]1[N+](=O)[O-]: 6.0
N[C@@H](B(O)O)[C@@H]1CCCc2c[nH]cc2O[C@@H]1[N+](=O)[O-]: 0.0
N[C@@H](B(O)O)[C@@H]1CCCc2c[nH]cc2O[C@H]1[N+](=O)[O-]: 7.3
N[C@@H](B(O)O)[C@H]1CCCc2c[nH]cc2O[C@@H]1[N+](=O)[O-]: 0.9

C12H13NO3

C=CCC/C(O)=C/c1ccc([N+](=O)[O-])cc1: 0.0
C=CCC/C(O)=C\c1ccc([N+](=O)[O-])cc1: 9.0

C3H6N2O3

NC/C(=N/O)C(=O)O: 0.0
NC/C(=N\O)C(=O)O: 3.6

C6H12O2

CO[C@@H]1O[C@H]1C(C)C: 0.0
CO[C@@H]1O[C@@H]1C(C)C: 0.7

C6H9NO2S

CC#C[C@@H]1N[C@H]1S(C)(=O)=O: 0.0
CC#C[C@@H]1N[C@@H]1S(C)(=O)=O: 3.7

C8H10F5NO3

O=[N+]([O-])[C@@H]1CCCC[C@H]1C(F)(F)OC(F)(F)F: 0.0
O=[N+]([O-])[C@@H]1CCCC[C@@H]1C(F)(F)OC(F)(F)F: 16.0

C9H17N

C1CC[C@@H]2CNCC[C@H]2C1: 0.0
C1CC[C@@H]2CNCC[C@@H]2C1: 12.1

C12H21N3O3

COCCOC[C@@H]1[C@H](NC(C)=O)NCC[C@H]1C#N: 1.2
COCCOC[C@@H]1[C@@H](NC(C)=O)NCC[C@H]1C#N: 6.8
COCCOC[C@@H]1[C@H](NC(C)=O)NCC[C@@H]1C#N: 0.0
COCCOC[C@@H]1[C@@H](NC(C)=O)NCC[C@@H]1C#N: 12.4